Computed vibrations (isolated molecules, harmonic)

COCCCCCl, C5H11ClO:

Vibrational wavenumbers, cm⁻¹: 41, 94, 102, 168, 220, 277, 289, 351, 434, 568, 674, 759, 838, 906, 977, 990, 1060, 1096, 1125, 1173, 1178, 1187, 1216, 1253, 1276, 1316, 1336, 1390, 1400, 1431, 1477, 1483, 1488, 1497, 1500, 1515, 1539, 2981, 2994, 3015, 3049, 3049, 3057, 3091, 3099, 3106, 3140, 3157
Zero-point energy: 4.300 eV
Entropy at 298.15 K (vibrations below 60 cm^-1 counted as 60): 386.2 J/(mol K)
Rotational constants (GHz): 3.962, 0.987, 0.939

COCCCOC(C)=O, C6H12O3:

Vibrational wavenumbers, cm⁻¹: 36, 45, 68, 92, 105, 142, 220, 254, 298, 340, 414, 463, 538, 612, 660, 776, 870, 901, 948, 989, 1038, 1073, 1087, 1119, 1131, 1175, 1189, 1229, 1258, 1276, 1300, 1334, 1391, 1408, 1422, 1435, 1477, 1481, 1482, 1488, 1498, 1500, 1513, 1529, 1796, 2985, 2994, 3020, 3048, 3056, 3066, 3093, 3109, 3140, 3142, 3159, 3180
Zero-point energy: 4.922 eV
Entropy at 298.15 K (vibrations below 60 cm^-1 counted as 60): 434.6 J/(mol K)
Rotational constants (GHz): 3.470, 0.743, 0.678

COCCCc1ccc(Cl)cc1, C10H13ClO:

Vibrational wavenumbers, cm⁻¹: 28, 41, 75, 99, 136, 168, 237, 262, 290, 325, 361, 382, 416, 423, 510, 553, 643, 648, 728, 774, 813, 843, 856, 900, 930, 964, 983, 1036, 1051, 1058, 1104, 1119, 1122, 1170, 1181, 1188, 1195, 1235, 1240, 1255, 1309, 1314, 1337, 1369, 1386, 1431, 1439, 1479, 1482, 1498, 1500, 1513, 1529, 1532, 1620, 1646, 2982, 2994, 3016, 3040, 3048, 3053, 3088, 3110, 3137, 3171, 3181, 3209, 3210
Zero-point energy: 5.701 eV
Entropy at 298.15 K (vibrations below 60 cm^-1 counted as 60): 458.3 J/(mol K)
Rotational constants (GHz): 1.562, 0.391, 0.339

COCCCc1ccc([N+](=O)[O-])cc1, C10H13NO3:

Vibrational wavenumbers, cm⁻¹: 24, 35, 58, 71, 100, 134, 161, 230, 241, 284, 312, 346, 373, 406, 419, 503, 529, 548, 634, 641, 708, 759, 769, 819, 853, 868, 879, 902, 932, 985, 998, 1036, 1053, 1060, 1104, 1122, 1134, 1170, 1182, 1187, 1197, 1236, 1240, 1255, 1311, 1333, 1347, 1368, 1385, 1389, 1431, 1449, 1480, 1482, 1499, 1500, 1513, 1530, 1535, 1583, 1650, 1654, 2981, 2994, 3016, 3042, 3050, 3057, 3091, 3115, 3139, 3180, 3190, 3234, 3234
Zero-point energy: 6.029 eV
Entropy at 298.15 K (vibrations below 60 cm^-1 counted as 60): 486.6 J/(mol K)
Rotational constants (GHz): 1.372, 0.341, 0.295

COCCOC(F)(F)F, C4H7F3O2:

Vibrational wavenumbers, cm⁻¹: 25, 64, 86, 143, 194, 230, 283, 314, 440, 442, 526, 603, 626, 696, 854, 880, 982, 1068, 1114, 1133, 1182, 1187, 1191, 1240, 1263, 1283, 1316, 1326, 1419, 1458, 1484, 1502, 1507, 1512, 1522, 2987, 2998, 3030, 3055, 3069, 3129, 3148
Zero-point energy: 3.255 eV
Entropy at 298.15 K (vibrations below 60 cm^-1 counted as 60): 405.5 J/(mol K)
Rotational constants (GHz): 3.774, 0.727, 0.699

COCCOc1ccccc1, C9H12O2:

Vibrational wavenumbers, cm⁻¹: 38, 72, 85, 107, 150, 232, 234, 240, 296, 420, 424, 515, 520, 599, 622, 702, 764, 829, 832, 855, 900, 978, 996, 1008, 1015, 1045, 1090, 1107, 1113, 1164, 1170, 1183, 1193, 1195, 1241, 1242, 1287, 1310, 1331, 1359, 1367, 1452, 1485, 1492, 1501, 1514, 1525, 1535, 1540, 1638, 1653, 2994, 3000, 3026, 3034, 3055, 3082, 3145, 3184, 3191, 3205, 3212, 3221
Zero-point energy: 5.301 eV
Entropy at 298.15 K (vibrations below 60 cm^-1 counted as 60): 431.0 J/(mol K)
Rotational constants (GHz): 4.440, 0.410, 0.378